Relaxed molecules: computed positions (Å); atoms in the order of the SMILES, hydrogens last

CSCSCCc1ccccc1

Positions:
C1 -0.83 -0.14 -3.82
S2 -0.42 -0.95 -2.27
C3 0.63 0.32 -1.54
S4 -0.15 1.91 -1.17
C5 -1.52 1.42 -0.10
C6 -1.18 1.29 1.38
C7 -0.15 0.22 1.64
C8 1.17 0.56 1.94
C9 2.14 -0.43 2.08
C10 1.80 -1.77 1.92
C11 0.49 -2.11 1.63
C12 -0.48 -1.13 1.49
H13 0.06 -0.02 -4.44
H14 -1.54 -0.78 -4.33
H15 -1.28 0.83 -3.63
H16 1.06 -0.13 -0.65
H17 1.44 0.56 -2.23
H18 -2.28 2.20 -0.24
H19 -1.93 0.49 -0.50
H20 -2.09 1.05 1.93
H21 -0.81 2.25 1.75
H22 1.44 1.60 2.05
H23 3.16 -0.15 2.31
H24 2.56 -2.54 2.02
H25 0.21 -3.15 1.51
H26 -1.50 -1.40 1.25

Bonds of each atom but hydrogen, with their lengths:
C1: S2 1.80, H13 1.09, H14 1.08, H15 1.09
S2: C1 1.80, C3 1.80
C3: S2 1.80, S4 1.81, H16 1.09, H17 1.09
S4: C3 1.81, C5 1.81
C5: S4 1.81, C6 1.52, H18 1.10, H19 1.09
C6: C5 1.52, C7 1.51, H20 1.09, H21 1.09
C7: C6 1.51, C8 1.40, C12 1.40
C8: C7 1.40, C9 1.39, H22 1.08
C9: C8 1.39, C10 1.39, H23 1.08
C10: C9 1.39, C11 1.38, H24 1.09
C11: C10 1.38, C12 1.39, H25 1.08
C12: C7 1.40, C11 1.39, H26 1.08

CC(=O)N(C)CN(C)C

Positions:
C1 2.97 0.59 0.44
C2 1.64 0.00 0.86
O3 1.32 -0.05 2.04
N4 0.84 -0.47 -0.14
C5 1.12 -0.27 -1.55
C6 -0.48 -0.95 0.18
N7 -1.51 -0.02 -0.25
C8 -2.82 -0.65 -0.16
C9 -1.48 1.20 0.55
H10 3.59 -0.15 -0.06
H11 3.47 0.93 1.34
H12 2.83 1.43 -0.24
H13 2.19 -0.33 -1.74
H14 0.74 0.68 -1.91
H15 0.62 -1.06 -2.11
H16 -0.51 -1.14 1.26
H17 -0.65 -1.89 -0.35
H18 -2.84 -1.54 -0.78
H19 -3.58 0.04 -0.51
H20 -3.07 -0.94 0.88
H21 -2.23 1.89 0.17
H22 -1.68 1.00 1.61
H23 -0.50 1.67 0.47

Bonds of each atom but hydrogen, with their lengths:
C1: C2 1.51, H10 1.09, H11 1.08, H12 1.09
C2: C1 1.51, O3 1.22, N4 1.36
O3: C2 1.22
N4: C2 1.36, C5 1.45, C6 1.44
C5: N4 1.45, H13 1.09, H14 1.08, H15 1.09
C6: N4 1.44, N7 1.45, H16 1.10, H17 1.09
N7: C6 1.45, C8 1.46, C9 1.46
C8: N7 1.46, H18 1.08, H19 1.08, H20 1.11
C9: N7 1.46, H21 1.09, H22 1.10, H23 1.09

C[S@@](=O)CNC(=O)[C@@H](N)c1ccc(C#N)cc1

Positions:
C1 -1.24 0.72 2.18
S2 -2.42 1.81 1.39
O3 -1.64 2.70 0.49
C4 -3.16 0.57 0.26
N5 -2.24 0.21 -0.76
C6 -1.56 -0.96 -0.72
O7 -1.82 -1.88 0.02
C8 -0.36 -1.02 -1.68
N9 -0.51 -0.08 -2.78
C10 0.86 -0.68 -0.85
C11 1.54 -1.69 -0.17
C12 2.61 -1.39 0.65
C13 3.01 -0.06 0.81
C14 4.12 0.25 1.66
N15 5.01 0.51 2.36
C16 2.33 0.96 0.15
C17 1.25 0.65 -0.68
H18 -0.64 1.35 2.84
H19 -1.77 -0.03 2.76
H20 -0.60 0.26 1.43
H21 -4.04 1.06 -0.16
H22 -3.45 -0.31 0.83
H23 -1.85 0.95 -1.33
H24 -0.28 -2.07 -1.99
H25 -1.22 -0.41 -3.43
H26 0.36 0.01 -3.29
H27 1.22 -2.72 -0.29
H28 3.14 -2.18 1.17
H29 2.64 1.99 0.28
H30 0.71 1.44 -1.17

Bonds of each atom but hydrogen, with their lengths:
C1: S2 1.79, H18 1.09, H19 1.09, H20 1.09
S2: C1 1.79, O3 1.49, C4 1.83
O3: S2 1.49
C4: S2 1.83, N5 1.42, H21 1.09, H22 1.09
N5: C4 1.42, C6 1.35, H23 1.01
C6: N5 1.35, O7 1.21, C8 1.54
O7: C6 1.21
C8: C6 1.54, N9 1.45, C10 1.51, H24 1.10
N9: C8 1.45, H25 1.02, H26 1.01
C10: C8 1.51, C11 1.39, C17 1.40
C11: C10 1.39, C12 1.38, H27 1.09
C12: C11 1.38, C13 1.40, H28 1.08
C13: C12 1.40, C14 1.43, C16 1.39
C14: C13 1.43, N15 1.16
N15: C14 1.16
C16: C13 1.39, C17 1.40, H29 1.08
C17: C10 1.40, C16 1.40, H30 1.08

C[S@@](=O)C(=O)CO

Positions:
C1 -0.88 -0.25 1.72
S2 0.06 1.06 0.92
O3 1.51 0.71 1.00
C4 -0.53 0.59 -0.79
O5 -1.67 0.81 -1.08
C6 0.55 -0.02 -1.66
O7 1.15 -1.10 -1.00
H8 -1.93 -0.10 1.47
H9 -0.52 -1.21 1.36
H10 -0.72 -0.14 2.79
H11 1.27 0.76 -1.92
H12 0.08 -0.38 -2.57
H13 1.64 -0.73 -0.25

Bonds of each atom but hydrogen, with their lengths:
C1: S2 1.80, H8 1.09, H9 1.09, H10 1.09
S2: C1 1.80, O3 1.49, C4 1.87
O3: S2 1.49
C4: S2 1.87, O5 1.20, C6 1.52
O5: C4 1.20
C6: C4 1.52, O7 1.40, H11 1.09, H12 1.09
O7: C6 1.40, H13 0.97

CC(C)[C@@H]1CC[C@@H](c2ccc(F)cc2)C1

Positions:
C1 -1.19 3.30 0.00
C2 -1.00 2.43 -1.23
C3 -0.35 3.24 -2.35
C4 -0.19 1.18 -0.91
C5 0.04 0.22 -2.08
C6 0.51 -1.06 -1.39
C7 -0.41 -1.18 -0.15
C8 0.24 -1.91 0.99
C9 -0.21 -3.17 1.40
C10 0.41 -3.85 2.44
C11 1.48 -3.26 3.08
F12 2.08 -3.92 4.09
C13 1.95 -2.01 2.72
C14 1.33 -1.35 1.67
C15 -0.84 0.28 0.16
H16 -1.78 4.19 -0.23
H17 -1.69 2.76 0.81
H18 -0.22 3.63 0.38
H19 -1.99 2.10 -1.58
H20 -0.93 4.14 -2.56
H21 -0.27 2.66 -3.27
H22 0.66 3.54 -2.06
H23 0.79 1.50 -0.54
H24 0.75 0.59 -2.81
H25 -0.91 0.04 -2.60
H26 0.47 -1.94 -2.02
H27 1.54 -0.93 -1.06
H28 -1.29 -1.75 -0.45
H29 -1.04 -3.62 0.89
H30 0.07 -4.83 2.75
H31 2.79 -1.58 3.24
H32 1.69 -0.37 1.38
H33 -1.93 0.36 0.10
H34 -0.55 0.57 1.17

Bonds of each atom but hydrogen, with their lengths:
C1: C2 1.52, H16 1.09, H17 1.09, H18 1.09
C2: C1 1.52, C3 1.53, C4 1.52, H19 1.10
C3: C2 1.53, H20 1.09, H21 1.09, H22 1.09
C4: C2 1.52, C5 1.53, C15 1.54, H23 1.10
C5: C4 1.53, C6 1.53, H24 1.08, H25 1.10
C6: C5 1.53, C7 1.55, H26 1.08, H27 1.09
C7: C6 1.55, C8 1.50, C15 1.55, H28 1.09
C8: C7 1.50, C9 1.40, C14 1.40
C9: C8 1.40, C10 1.39, H29 1.07
C10: C9 1.39, C11 1.38, H30 1.08
C11: C10 1.38, F12 1.35, C13 1.38
F12: C11 1.35
C13: C11 1.38, C14 1.39, H31 1.08
C14: C8 1.40, C13 1.39, H32 1.08
C15: C4 1.54, C7 1.55, H33 1.09, H34 1.09

CC(C)[C@@H]1CCC=C1c1ccc([N+](=O)[O-])cc1

Positions:
C1 2.67 0.88 -1.86
C2 1.56 0.91 -0.82
C3 1.50 2.27 -0.13
C4 0.21 0.50 -1.45
C5 -0.41 1.55 -2.40
C6 -1.54 2.23 -1.61
C7 -1.82 1.26 -0.50
C8 -0.87 0.31 -0.40
C9 -0.82 -0.76 0.60
C10 -0.12 -1.94 0.35
C11 -0.09 -2.97 1.28
C12 -0.76 -2.80 2.48
N13 -0.73 -3.88 3.47
O14 -1.32 -3.70 4.53
O15 -0.12 -4.90 3.19
C16 -1.45 -1.63 2.78
C17 -1.47 -0.62 1.84
H18 2.50 1.62 -2.64
H19 3.64 1.11 -1.40
H20 2.74 -0.10 -2.34
H21 1.79 0.16 -0.06
H22 0.69 2.32 0.59
H23 2.43 2.48 0.39
H24 1.35 3.07 -0.86
H25 0.39 -0.43 -1.99
H26 0.33 2.26 -2.77
H27 -0.83 1.04 -3.26
H28 -1.24 3.20 -1.20
H29 -2.42 2.42 -2.23
H30 -2.68 1.33 0.15
H31 0.39 -2.07 -0.59
H32 0.44 -3.89 1.09
H33 -1.95 -1.53 3.73
H34 -1.98 0.31 2.07

Bonds of each atom but hydrogen, with their lengths:
C1: C2 1.52, H18 1.09, H19 1.10, H20 1.09
C2: C1 1.52, C3 1.53, C4 1.55, H21 1.09
C3: C2 1.53, H22 1.08, H23 1.09, H24 1.09
C4: C2 1.55, C5 1.55, C8 1.52, H25 1.09
C5: C4 1.55, C6 1.54, H26 1.09, H27 1.08
C6: C5 1.54, C7 1.50, H28 1.09, H29 1.09
C7: C6 1.50, C8 1.35, H30 1.08
C8: C4 1.52, C7 1.35, C9 1.47
C9: C8 1.47, C10 1.39, C17 1.41
C10: C9 1.39, C11 1.39, H31 1.08
C11: C10 1.39, C12 1.38, H32 1.08
C12: C11 1.38, N13 1.47, C16 1.39
N13: C12 1.47, O14 1.23, O15 1.22
O14: N13 1.23
O15: N13 1.22
C16: C12 1.39, C17 1.38, H33 1.08
C17: C9 1.41, C16 1.38, H34 1.09